A relaxed molecule, calculated positions (Å). Atoms in no particular order

atom x y z
H1 0.085 0.270 -2.282
H2 2.234 -0.324 0.796
O3 0.192 -0.660 0.940
H4 -3.390 0.044 0.559
H5 -2.148 -0.716 1.579
S6 -0.415 -2.177 -1.206
C7 0.519 0.364 -1.286
H8 -0.761 -2.866 -0.113
N9 1.236 2.041 0.374
C10 -0.313 -0.518 -0.359
C11 1.535 -1.112 1.069
H12 1.661 -1.363 2.118
C13 0.537 1.835 -0.894
C14 -2.508 -0.587 0.561
H15 0.690 1.640 1.126
H16 -0.488 2.213 -0.894
H17 1.087 2.373 -1.667
H18 -2.757 -1.555 0.127
H19 1.706 -1.999 0.459
O20 -1.551 0.087 -0.242
H21 1.314 3.031 0.564
H22 1.534 -0.026 -1.332

SMILES: COC(S)(CCN)OC